**Vibrations of CC(=O)C[C@@H](S)C#N, C5H7NOS, computed (gas phase, harmonic)**

Frequencies (harmonic, cm-1): 49, 89, 110, 133, 165, 260, 288, 300, 375, 466, 480, 534, 593, 702, 835, 862, 892, 956, 1042, 1055, 1092, 1191, 1200, 1268, 1304, 1389, 1410, 1449, 1474, 1486, 1773, 2294, 2714, 3034, 3046, 3091, 3106, 3117, 3167
Zero-point energy: 69.7 kcal/mol
Entropy at 298.15 K (vibrations below 60 cm^-1 counted as 60): 401.8 J/(mol K)
Rotational constants (GHz): 2.723, 1.070, 0.853